# Bonds broken and formed (computed, isolated molecules, 298.15 K, bond dissociation enthalpies in kJ/mol, ±2 kJ/mol)

CSCCCC(=O)O + chloromethane, CCl -> acetic acid, CC(=O)O + CSCCCCl; broken C-C in CSCCCC(=O)O 392.8, C-Cl in chloromethane, CCl 349.7; formed C-C in acetic acid, CC(=O)O 392.3, C-Cl in CSCCCCl 357.4; ΔH 742.5 - 749.7 = -7.2 kJ/mol